**Calculated conformers (gas phase, atoms numbered as in the SMILES, hydrogens last, ±0.1 kcal/mol)**

C1=C[C@@H](C2CCC2)CCC1:

conformer,shape,energy above the lowest (kcal/mol)
1,C2-C3-C4-C5 -171°,0.00
2,C2-C3-C4-C5 -169°,0.44
3,C2-C3-C4-C5 -57°,1.05
4,C2-C3-C4-C5 -57°,1.64
5,C2-C3-C4-C5 -66°,1.72

CCOC[C@@H](Oc1nc(NN)nn1C=O)C(C)(C)C:

conformer,shape,energy above the lowest (kcal/mol)
1,C1-C2-O3-C4 -176°; C2-O3-C4-C5 83°; O3-C4-C5-O6 56°; C4-C5-O6-C7 -94°; C5-O6-C7-N8 -20°,0.00
2,C1-C2-O3-C4 171°; C2-O3-C4-C5 81°; O3-C4-C5-O6 -74°; C4-C5-O6-C7 -80°; C5-O6-C7-N8 -3°,1.48
3,C1-C2-O3-C4 73°; C2-O3-C4-C5 169°; O3-C4-C5-O6 -66°; C4-C5-O6-C7 -81°; C5-O6-C7-N8 3°,1.60
4,C1-C2-O3-C4 -180°; C2-O3-C4-C5 -176°; O3-C4-C5-O6 163°; C4-C5-O6-C7 -84°; C5-O6-C7-N8 1°,1.64

CC(=O)CC=C=Cc1ccncc1:

conformer,shape,energy above the lowest (kcal/mol)
1,C1-C2-C4-C5 179°; C2-C4-C5-C6 109°; C6-C7-C8-C9 1°,0.00
2,C1-C2-C4-C5 170°; C2-C4-C5-C6 -127°; C6-C7-C8-C9 2°,0.01
3,C1-C2-C4-C5 166°; C2-C4-C5-C6 -131°; C6-C7-C8-C9 176°,0.28
4,C1-C2-C4-C5 88°; C2-C4-C5-C6 -110°; C6-C7-C8-C9 8°,0.30